# Enthalpies of homolysis (calculated, isolated molecules, 298.15 K, some bonds left out, ±0.03 eV)

## CC(CC(=O)OB(O)O)OCc1cccc(C(=O)OC[N+](=O)[O-])c1

| bond | radicals formed | enthalpy of homolysis (eV) |
| --- | --- | --- |
| B-O | CC(CC(=O)O[B]O)OCc1cccc(C(=O)OC[N+](=O)[O-])c1 + [OH] | 6.567 |
| B-O | CC(CC([O])=O)OCc1cccc(C(=O)OC[N+](=O)[O-])c1 + O[B]O | 5.927 |
| O-H | CC(CC(=O)OB([O])O)OCc1cccc(C(=O)OC[N+](=O)[O-])c1 + [H] | 5.225 |
| C-H | CC(CC(=O)OB(O)O)OCc1[c]c(C(=O)OC[N+](=O)[O-])ccc1 + [H] | 4.979 |
| C-H | CC(CC(=O)OB(O)O)OCc1cc[c]c(C(=O)OC[N+](=O)[O-])c1 + [H] | 4.944 |
| C-H | CC(CC(=O)OB(O)O)OCc1c[c]cc(C(=O)OC[N+](=O)[O-])c1 + [H] | 4.926 |
| C-H | CC(CC(=O)OB(O)O)OCc1[c]ccc(C(=O)OC[N+](=O)[O-])c1 + [H] | 4.922 |
| C-C | CC(CC(=O)OB(O)O)OCc1c[c]ccc1 + O=[C]OC[N+](=O)[O-] | 4.838 |
| C-O | CC(C[C]=O)OCc1cccc(C(=O)OC[N+](=O)[O-])c1 + [O]B(O)O | 4.752 |
| C-H | [CH2]C(CC(=O)OB(O)O)OCc1cccc(C(=O)OC[N+](=O)[O-])c1 + [H] | 4.440 |
| C-C | [CH2]OC(C)CC(=O)OB(O)O + O=C(OC[N+](=O)[O-])c1c[c]ccc1 | 4.368 |
| C-H | CC(CC(=O)OB(O)O)OCc1cccc(C(=O)O[CH][N+](=O)[O-])c1 + [H] | 4.328 |
| C-O | CC(CC(=O)OB(O)O)OCc1cccc([C]=O)c1 + [O]C[N+](=O)[O-] | 4.307 |
| C-H | C[C](CC(=O)OB(O)O)OCc1cccc(C(=O)OC[N+](=O)[O-])c1 + [H] | 4.258 |
| C-H | CC([CH]C(=O)OB(O)O)OCc1cccc(C(=O)OC[N+](=O)[O-])c1 + [H] | 4.212 |
| C-C | [CH2]C(C)OCc1cccc(C(=O)OC[N+](=O)[O-])c1 + O=[C]OB(O)O | 4.162 |
| C-O | C[CH]CC(=O)OB(O)O + [O]Cc1cccc(C(=O)OC[N+](=O)[O-])c1 | 3.792 |
| C-O | CC(CC(=O)OB(O)O)OCc1cccc(C([O])=O)c1 + [CH2][N+](=O)[O-] | 3.790 |
| C-C | [CH3] + O=C(C[CH]OCc1cccc(C(=O)OC[N+](=O)[O-])c1)OB(O)O | 3.768 |
| C-H | CC(CC(=O)OB(O)O)O[CH]c1cccc(C(=O)OC[N+](=O)[O-])c1 + [H] | 3.616 |
| C-C | C[CH]OCc1cccc(C(=O)OC[N+](=O)[O-])c1 + [CH2]C(=O)OB(O)O | 3.605 |
| C-O | CC([O])CC(=O)OB(O)O + [CH2]c1cccc(C(=O)OC[N+](=O)[O-])c1 | 3.274 |

## CC(CC(=O)c1ccccc1)Oc1cc(F)c(C(=O)F)cc1C#N

| bond | radicals formed | enthalpy of homolysis (eV) |
| --- | --- | --- |
| C-C | CC(CC(=O)c1ccccc1)Oc1[c]cc(C(=O)F)c(F)c1 + [C]#N | 5.752 |
| C-F | CC(CC(=O)c1ccccc1)Oc1c[c]c(C(=O)F)cc1C#N + [F] | 5.364 |
| C-F | CC(CC(=O)c1ccccc1)Oc1cc(F)c([C]=O)cc1C#N + [F] | 5.196 |
| C-H | CC(CC(=O)c1ccccc1)Oc1[c]c(F)c(C(=O)F)cc1C#N + [H] | 5.031 |
| C-H | CC(CC(=O)c1ccccc1)Oc1cc(F)c(C(=O)F)[c]c1C#N + [H] | 4.997 |
| C-H | CC(CC(=O)c1cc[c]cc1)Oc1cc(F)c(C(=O)F)cc1C#N + [H] | 4.899 |
| C-H | CC(CC(=O)c1c[c]ccc1)Oc1cc(F)c(C(=O)F)cc1C#N + [H] | 4.897 |
| C-H | CC(CC(=O)c1[c]cccc1)Oc1cc(F)c(C(=O)F)cc1C#N + [H] | 4.861 |
| C-C | CC(CC(=O)c1ccccc1)Oc1cc(F)[c]cc1C#N + O=[C]F | 4.772 |
| C-O | CC([O])CC(=O)c1ccccc1 + N#Cc1[c]cc(F)c(C(=O)F)c1 | 4.652 |
| C-H | [CH2]C(CC(=O)c1ccccc1)Oc1cc(F)c(C(=O)F)cc1C#N + [H] | 4.436 |
| C-C | CC(C[C]=O)Oc1cc(F)c(C(=O)F)cc1C#N + [c]1ccccc1 | 4.337 |
| C-H | C[C](CC(=O)c1ccccc1)Oc1cc(F)c(C(=O)F)cc1C#N + [H] | 4.179 |
| C-H | CC([CH]C(=O)c1ccccc1)Oc1cc(F)c(C(=O)F)cc1C#N + [H] | 4.088 |
| C-C | [CH3] + N#Cc1cc(C(=O)F)c(F)cc1O[CH]CC(=O)c1ccccc1 | 3.874 |
| C-C | [CH2]C(C)Oc1cc(F)c(C(=O)F)cc1C#N + O=[C]c1ccccc1 | 3.696 |
| C-C | C[CH]Oc1cc(F)c(C(=O)F)cc1C#N + [CH2]C(=O)c1ccccc1 | 3.628 |
| C-O | C[CH]CC(=O)c1ccccc1 + N#Cc1cc(C(=O)F)c(F)cc1[O] | 3.264 |

## CC(CC(C)(C)c1cc(CO)cc2cnncc12)c1ccccc1

| bond | radicals formed | enthalpy of homolysis (eV) |
| --- | --- | --- |
| C-H | CC(CC(C)(C)c1cc(CO)[c]c2cnncc12)c1ccccc1 + [H] | 4.954 |
| C-H | CC(CC(C)(C)c1cc(CO)cc2cnncc12)c1cc[c]cc1 + [H] | 4.900 |
| C-H | CC(CC(C)(C)c1cc(CO)cc2cnncc12)c1c[c]ccc1 + [H] | 4.884 |
| C-H | CC(CC(C)(C)c1cc(CO)cc2cnncc12)c1[c]cccc1 + [H] | 4.851 |
| C-H | CC(CC(C)(C)c1[c]c(CO)cc2cnncc12)c1ccccc1 + [H] | 4.766 |
| C-H | CC(CC(C)(C)c1cc(CO)cc2[c]nncc12)c1ccccc1 + [H] | 4.650 |
| O-H | CC(CC(C)(C)c1cc(C[O])cc2cnncc12)c1ccccc1 + [H] | 4.569 |
| C-C | C[CH]CC(C)(C)c1cc(CO)cc2cnncc12 + [c]1ccccc1 | 4.457 |
| C-H | CC(CC(C)(C)c1cc(CO)cc2cnn[c]c12)c1ccccc1 + [H] | 4.444 |
| C-H | [CH2]C(C)(CC(C)c1ccccc1)c1cc(CO)cc2cnncc12 + [H] | 4.441 |
| C-H | [CH2]C(CC(C)(C)c1cc(CO)cc2cnncc12)c1ccccc1 + [H] | 4.413 |
| C-C | CC(CC(C)(C)c1c[c]cc2cnncc12)c1ccccc1 + [CH2]O | 4.320 |
| C-C | C[C](C)CC(C)c1ccccc1 + OCc1c[c]c2cnncc2c1 | 4.229 |
| C-H | CC([CH]C(C)(C)c1cc(CO)cc2cnncc12)c1ccccc1 + [H] | 4.210 |
| C-H | C[C](CC(C)(C)c1cc(CO)cc2cnncc12)c1ccccc1 + [H] | 3.859 |
| C-H | CC(CC(C)(C)c1cc([CH]O)cc2cnncc12)c1ccccc1 + [H] | 3.553 |
| C-O | [CH2]c1cc(C(C)(C)CC(C)c2ccccc2)c2cnncc2c1 + [OH] | 3.544 |
| C-C | [CH3] + CC(C)(C[CH]c1ccccc1)c1cc(CO)cc2cnncc12 | 3.390 |
| C-C | C[CH]c1ccccc1 + [CH2]C(C)(C)c1cc(CO)cc2cnncc12 | 3.337 |
| C-C | [CH2]C(C)c1ccccc1 + C[C](C)c1cc(CO)cc2cnncc12 | 3.318 |
| C-C | C[C](CC(C)c1ccccc1)c1cc(CO)cc2cnncc12 + [CH3] | 3.316 |

## CC(CC(C)C1CCCCO1)c1cocn1

| bond | radicals formed | enthalpy of homolysis (eV) |
| --- | --- | --- |
| C-H | CC(CC(C)C1CCCCO1)c1[c]ocn1 + [H] | 5.329 |
| C-H | CC(CC(C)C1CCCCO1)c1co[c]n1 + [H] | 5.162 |
| C-C | C[CH]CC(C)C1CCCCO1 + [c]1cocn1 | 4.832 |
| C-H | [CH2]C(CC(C)C1CCCCO1)c1cocn1 + [H] | 4.497 |
| C-H | [CH2]C(CC(C)c1cocn1)C1CCCCO1 + [H] | 4.432 |
| C-H | CC(CC(C)C1CC[CH]CO1)c1cocn1 + [H] | 4.389 |
| C-H | CC(CC(C)C1[CH]CCCO1)c1cocn1 + [H] | 4.372 |
| C-H | CC(CC(C)C1C[CH]CCO1)c1cocn1 + [H] | 4.342 |
| C-H | CC([CH]C(C)C1CCCCO1)c1cocn1 + [H] | 4.337 |
| C-H | C[C](CC(C)c1cocn1)C1CCCCO1 + [H] | 4.266 |
| C-H | CC(CC(C)C1CCC[CH]O1)c1cocn1 + [H] | 4.199 |
| C-H | CC(CC(C)c1cocn1)[C]1CCCCO1 + [H] | 4.120 |
| C-C | [CH2]C(C)c1cocn1 + C[CH]C1CCCCO1 | 3.922 |
| C-C | CC(C[CH]C1CCCCO1)c1cocn1 + [CH3] | 3.889 |
| C-H | C[C](CC(C)C1CCCCO1)c1cocn1 + [H] | 3.774 |
| C-C | C[CH]CC(C)c1cocn1 + [CH]1CCCCO1 | 3.773 |
| C-C | [CH3] + CC(C[CH]c1cocn1)C1CCCCO1 | 3.479 |
| C-C | C[CH]c1cocn1 + [CH2]C(C)C1CCCCO1 | 3.414 |

## CC(CC(F)F)C(=O)c1cccc(C(=O)Oc2cccnc2)n1

| bond | radicals formed | enthalpy of homolysis (eV) |
| --- | --- | --- |
| C-F | CC(C[CH]F)C(=O)c1cccc(C(=O)Oc2cccnc2)n1 + [F] | 5.274 |
| C-H | CC(CC(F)F)C(=O)c1cc[c]c(C(=O)Oc2cccnc2)n1 + [H] | 5.005 |
| C-H | CC(CC(F)F)C(=O)c1[c]ccc(C(=O)Oc2cccnc2)n1 + [H] | 5.003 |
| C-H | CC(CC(F)F)C(=O)c1cccc(C(=O)Oc2[c]ccnc2)n1 + [H] | 4.930 |
| C-H | CC(CC(F)F)C(=O)c1cccc(C(=O)Oc2c[c]cnc2)n1 + [H] | 4.911 |
| C-H | CC(CC(F)F)C(=O)c1c[c]cc(C(=O)Oc2cccnc2)n1 + [H] | 4.888 |
| C-H | CC(CC(F)F)C(=O)c1cccc(C(=O)Oc2cc[c]nc2)n1 + [H] | 4.696 |
| C-H | CC(CC(F)F)C(=O)c1cccc(C(=O)Oc2[c]nccc2)n1 + [H] | 4.671 |
| C-H | CC(C[C](F)F)C(=O)c1cccc(C(=O)Oc2cccnc2)n1 + [H] | 4.412 |
| C-H | [CH2]C(CC(F)F)C(=O)c1cccc(C(=O)Oc2cccnc2)n1 + [H] | 4.392 |
| C-H | CC([CH]C(F)F)C(=O)c1cccc(C(=O)Oc2cccnc2)n1 + [H] | 4.380 |
| C-O | CC(CC(F)F)C(=O)c1cccc(C([O])=O)n1 + [c]1cccnc1 | 4.355 |
| C-C | CC(CC(F)F)C(=O)c1ccc[c]n1 + O=[C]Oc1cccnc1 | 4.336 |
| C-C | [CH2]C(C)C(=O)c1cccc(C(=O)Oc2cccnc2)n1 + F[CH]F | 4.141 |
| C-C | CC([C]=O)CC(F)F + O=C(Oc1cccnc1)c1ccc[c]n1 | 4.134 |
| C-H | C[C](CC(F)F)C(=O)c1cccc(C(=O)Oc2cccnc2)n1 + [H] | 3.998 |
| C-C | C[CH]CC(F)F + O=[C]c1cccc(C(=O)Oc2cccnc2)n1 | 3.799 |
| C-C | C[CH]C(=O)c1cccc(C(=O)Oc2cccnc2)n1 + [CH2]C(F)F | 3.519 |
| C-C | [CH3] + O=C([CH]CC(F)F)c1cccc(C(=O)Oc2cccnc2)n1 | 3.509 |
| C-O | CC(CC(F)F)C(=O)c1cccc([C]=O)n1 + [O]c1cccnc1 | 3.363 |